Calculated bonds broken and formed (isolated molecules, 298.15 K, bond dissociation enthalpies in kcal/mol, ±0.5 kcal/mol)

C=CCC1CN1 + OO -> OC1CN1 + C=CCO
Broken: C-C in C=CCC1CN1 82.0, O-O in OO 50.1
Formed: C-O in OC1CN1 104.1, C-O in C=CCO 79.2
ΔH = 132.1 - 183.3 = -51.2 kcal/mol

O=CNC(=S)NCCO + CCl -> CNC(=S)NC=O + OCCCl
Broken: N-C in O=CNC(=S)NCCO 84.4, C-Cl in CCl 83.6
Formed: N-C in CNC(=S)NC=O 82.9, C-Cl in OCCCl 86.0
ΔH = 168.0 - 168.9 = -0.9 kcal/mol